## Conformers (computed, gas phase, atoms numbered as in the SMILES, hydrogens last, ±0.004 eV)

### CSC(=O)CCC(=O)c1ccc(N)cc1

conformer: shape | energy above the lowest (eV)
- 1: C1-S2-C3-O4 -1°; S2-C3-C5-C6 157°; C3-C5-C6-C7 -68°; C5-C6-C7-O8 -3°; C6-C7-C9-C10 179° | 0.000
- 2: C1-S2-C3-O4 1°; S2-C3-C5-C6 -155°; C3-C5-C6-C7 68°; C5-C6-C7-O8 3°; C6-C7-C9-C10 -179° | 0.002
- 3: C1-S2-C3-O4 -3°; S2-C3-C5-C6 152°; C3-C5-C6-C7 174°; C5-C6-C7-O8 -2°; C6-C7-C9-C10 0° | 0.024
- 4: C1-S2-C3-O4 1°; S2-C3-C5-C6 -178°; C3-C5-C6-C7 -179°; C5-C6-C7-O8 -1°; C6-C7-C9-C10 -178° | 0.027

### CSC(=O)CCC(=O)c1ccc([N+](=O)[O-])cc1

- 1: C1-S2-C3-O4 -1°; S2-C3-C5-C6 160°; C3-C5-C6-C7 -68°; C5-C6-C7-O8 -5°; C6-C7-C9-C10 178° | 0.000
- 2: C1-S2-C3-O4 -1°; S2-C3-C5-C6 162°; C3-C5-C6-C7 -67°; C5-C6-C7-O8 -6°; C6-C7-C9-C10 -178° | 0.000
- 3: C1-S2-C3-O4 2°; S2-C3-C5-C6 -161°; C3-C5-C6-C7 -176°; C5-C6-C7-O8 1°; C6-C7-C9-C10 -3° | 0.032

### C[Si](C)(C)C(=O)CCC(=O)C(=O)O

- 1: C1-Si2-C5-O6 37°; Si2-C5-C7-C8 176°; C5-C7-C8-C9 57°; C7-C8-C9-O10 45°; C8-C9-C11-O12 -4°; hydrogen bond O13-H···O10 2.01 Å | 0.000
- 2: C1-Si2-C5-O6 46°; Si2-C5-C7-C8 -172°; C5-C7-C8-C9 -57°; C7-C8-C9-O10 -46°; C8-C9-C11-O12 4°; hydrogen bond O13-H···O10 2.01 Å | 0.000
- 3: C1-Si2-C5-O6 119°; Si2-C5-C7-C8 172°; C5-C7-C8-C9 58°; C7-C8-C9-O10 46°; C8-C9-C11-O12 -4°; hydrogen bond O13-H···O10 2.01 Å | 0.000
- 4: C1-Si2-C5-O6 -81°; Si2-C5-C7-C8 -169°; C5-C7-C8-C9 -42°; C7-C8-C9-O10 142°; C8-C9-C11-O12 -5°; hydrogen bond O13-H···O10 1.99 Å | 0.009
- 5: C1-Si2-C5-O6 -32°; Si2-C5-C7-C8 175°; C5-C7-C8-C9 -179°; C7-C8-C9-O10 -108°; C8-C9-C11-O12 1°; hydrogen bond O13-H···O10 2.00 Å | 0.079

### C[Si](C)(C)C(=O)CCC(=O)C(F)F

- 1: C1-Si2-C5-O6 139°; Si2-C5-C7-C8 -170°; C5-C7-C8-C9 67°; C7-C8-C9-O10 13°; C8-C9-C11-F12 -62° | 0.000
- 2: C1-Si2-C5-O6 -169°; Si2-C5-C7-C8 178°; C5-C7-C8-C9 -62°; C7-C8-C9-O10 -41°; C8-C9-C11-F12 166° | 0.001
- 3: C1-Si2-C5-O6 -18°; Si2-C5-C7-C8 -180°; C5-C7-C8-C9 -62°; C7-C8-C9-O10 -42°; C8-C9-C11-F12 46° | 0.001
- 4: C1-Si2-C5-O6 61°; Si2-C5-C7-C8 150°; C5-C7-C8-C9 -67°; C7-C8-C9-O10 3°; C8-C9-C11-F12 -50° | 0.003
- 5: C1-Si2-C5-O6 -4°; Si2-C5-C7-C8 178°; C5-C7-C8-C9 180°; C7-C8-C9-O10 1°; C8-C9-C11-F12 -59° | 0.050